## Computed binding of pairs of molecules (gas phase, best geometry found, against the relaxed molecules far apart, ±0.4 kJ/mol)

pair: binding energy (kJ/mol)
O=C=O with ClCl: 5.7
N with CN: 15.9
[SiH3]c1cncs1 with CCl: 16.2
CCF with Oc1ccccc1: 25.0
O=C(S)CS with N: 29.0
NC(=S)NCO with c1cnc[nH]1: 57.4